## Electron affinities of radicals (calculated, gas phase, 298.15 K, ±0.5 kcal/mol)

radical: anion | electron affinity (kcal/mol)
[O]CC=COCB(O)O: [O-]CC=COCB(O)O | 45.6
CC#CC=C([O])CCN: CC#CC=C([O-])CCN | 46.8
[CH2]C(=O)OC(C)(N)O: [CH2-]C(=O)OC(C)(N)O | 51.3
[CH2]C(=O)ON=CC(C)=O: [CH2-]C(=O)ON=CC(C)=O | 55.9
[CH2]C(=O)C=NOC(C)=O: [CH2-]C(=O)C=NOC(C)=O | 57.5
[S]c1nccs1: [S-]c1nccs1 | 62.9
[C]#Cc1cscc1Cl: [C-]#Cc1cscc1Cl | 76.5
[O]B(O)COC=CCO: [O-]B(O)COC=CCO | 87.4